Relaxed molecules: calculated positions (Å); atoms in the order of the SMILES, hydrogens last

C#C/C=C\CCl

C1: at (-0.606, 2.459, 0.231)
C2: at (-0.398, 1.348, 0.658)
C3: at (-0.160, 0.046, 1.187)
C4: at (0.231, -1.002, 0.449)
C5: at (0.474, -0.941, -1.015)
Cl6: at (-0.571, -2.126, -1.863)
H7: at (-0.790, 3.432, -0.150)
H8: at (-0.305, -0.080, 2.251)
H9: at (0.382, -1.959, 0.931)
H10: at (0.247, 0.039, -1.420)
H11: at (1.497, -1.215, -1.262)

COC/C=C/[C@H]1C[C@@H]1OC(F)(F)F

C1: at (-0.759, 1.778, -3.445)
O2: at (-0.094, 2.680, -2.589)
C3: at (-0.360, 2.418, -1.223)
C4: at (0.292, 1.157, -0.746)
C5: at (-0.373, 0.145, -0.189)
C6: at (0.233, -1.096, 0.341)
C7: at (1.721, -1.248, 0.543)
C8: at (0.832, -1.088, 1.721)
O9: at (0.697, -2.241, 2.529)
C10: at (-0.440, -2.299, 3.239)
F11: at (-0.597, -1.239, 4.039)
F12: at (-0.400, -3.385, 3.989)
F13: at (-1.530, -2.362, 2.469)
H14: at (-0.514, 2.066, -4.463)
H15: at (-1.843, 1.835, -3.305)
H16: at (-0.440, 0.747, -3.275)
H17: at (0.039, 3.277, -0.684)
H18: at (-1.440, 2.372, -1.046)
H19: at (1.366, 1.095, -0.893)
H20: at (-1.451, 0.224, -0.078)
H21: at (-0.289, -2.013, 0.102)
H22: at (2.130, -2.233, 0.384)
H23: at (2.375, -0.426, 0.299)
H24: at (0.844, -0.161, 2.276)